Conformers, calculated (isolated molecules, atoms numbered as in the SMILES, hydrogens last, from a machine-learned potential, ±0.1 kcal/mol)

N#C[C@](O)(F)CCc1ccccc1:

conformer: shape, ΔE (kcal/mol)
1: C2-C3-O4-H14 -51°; C2-C3-C6-C7 60°; C3-C6-C7-C8 -180°; C6-C7-C8-C9 96°, 0.00
2: C2-C3-O4-H14 -50°; C2-C3-C6-C7 -75°; C3-C6-C7-C8 62°; C6-C7-C8-C9 -108°, 0.91
3: C2-C3-O4-H14 93°; C2-C3-C6-C7 -52°; C3-C6-C7-C8 -58°; C6-C7-C8-C9 -68°, 1.48
4: C2-C3-O4-H14 -52°; C2-C3-C6-C7 -174°; C3-C6-C7-C8 -69°; C6-C7-C8-C9 -68°, 1.86

CN(C)[C@H](C#N)CCl:

1: C1-N2-C4-C5 -68°; N2-C4-C7-Cl8 -169°, 0.00
2: C1-N2-C4-C5 59°; N2-C4-C7-Cl8 -59°, 0.31
3: C1-N2-C4-C5 66°; N2-C4-C7-Cl8 -169°, 2.63
4: C1-N2-C4-C5 -173°; N2-C4-C7-Cl8 -177°, 2.89
5: C1-N2-C4-C5 178°; N2-C4-C7-Cl8 -92°, 3.30

CC(=O)C[C@H](C=O)c1cccs1:

1: C1-C2-C4-C5 152°; C2-C4-C5-C6 -66°; C4-C5-C6-O7 -2°; C4-C5-C8-C9 -122°, 0.00
2: C1-C2-C4-C5 153°; C2-C4-C5-C6 -66°; C4-C5-C6-O7 -6°; C4-C5-C8-C9 70°, 0.12
3: C1-C2-C4-C5 -162°; C2-C4-C5-C6 -161°; C4-C5-C6-O7 5°; C4-C5-C8-C9 -107°, 0.70